## Enthalpies of homolysis (computed, isolated molecules, 298.15 K, machine-learned potential, ±0.02 eV)

### ON=CCc1ccccc1

bond: radicals formed, enthalpy of homolysis (eV)
N-O: [OH] (hydroxyl radical) + [N]=CCc1ccccc1, 2.679
C-C: [CH]=NO + [CH2]c1ccccc1 (benzyl radical), 3.679
C-C: [CH2]C=NO + [c]1ccccc1 (phenyl radical), 3.825
O-H: [O]N=CCc1ccccc1 + [H] (hydrogen atom), 3.666
C-H: ON=[C]Cc1ccccc1 + [H] (hydrogen atom), 4.556
C-H: ON=C[CH]c1ccccc1 + [H] (hydrogen atom), 3.451
C-H: ON=CCc1[c]cccc1 + [H] (hydrogen atom), 4.889
C-H: ON=CCc1c[c]ccc1 + [H] (hydrogen atom), 4.883
C-H: ON=CCc1cc[c]cc1 + [H] (hydrogen atom), 4.898

### ON=COC(F)(F)F

N-O: [OH] (hydroxyl radical) + [N]=COC(F)(F)F, 2.815
C-O: [CH]=NO + [O]C(F)(F)F, 4.500
C-O: [O]C=NO + F[C](F)F, 3.136
C-F: ON=CO[C](F)F + [F] (fluorine atom), 5.545
O-H: [O]N=COC(F)(F)F + [H] (hydrogen atom), 3.842
C-H: ON=[C]OC(F)(F)F + [H] (hydrogen atom), 4.782

### ON=C[SiH3]

N-O: [OH] (hydroxyl radical) + [N]=C[SiH3], 2.562
C-Si: [CH]=NO + [SiH3], 3.941
O-H: [O]N=C[SiH3] + [H] (hydrogen atom), 3.557
C-H: ON=[C][SiH3] + [H] (hydrogen atom), 4.219
Si-H: ON=C[SiH2] + [H] (hydrogen atom), 3.911